Distorted molecules: calculated positions (Å), displacements from the relaxed shape (Å), forces (eV/Å, ±0.009) and work on the way back, half of force times distance (eV); atoms in the order of the SMILES, hydrogens last

## CCC(=O)OC(=O)Cc1ccco1

{"atoms": ["C", "C", "C", "O", "O", "C", "O", "C", "C", "C", "C", "C", "O", "H", "H", "H", "H", "H", "H", "H", "H", "H", "H"],
 "positions": [[1.801, 2.301, 1.006], [1.143, 1.815, -0.285], [-0.365, 1.464, -0.077], [-0.97, 1.639, 0.881], [-0.855, 1.069, -1.368], [-2.104, 0.428, -1.257], [-2.871, 0.695, -2.076], [-2.247, -0.682, -0.277], [-0.883, -1.442, -0.072], [-0.067, -1.612, 0.956], [1.104, -2.394, 0.502], [0.748, -2.768, -0.767], [-0.493, -2.219, -1.152], [1.631, 1.623, 1.793], [1.279, 3.181, 1.357], [2.84, 2.525, 0.841], [1.663, 0.894, -0.655], [1.219, 2.541, -1.039], [-2.432, -0.292, 0.68], [-2.953, -1.447, -0.633], [-0.2, -1.089, 1.94], [1.942, -2.656, 1.154], [1.179, -3.351, -1.538]],
 "displacements": [[0.034, -0.016, -0.011], [0.008, 0.008, -0.022], [-0.045, -0.026, 0.017], [-0.009, 0.048, -0.033], [0.01, -0.018, -0.084], [-0.034, 0.036, 0.026], [0.016, 0.044, 0.031], [-0.064, 0.053, -0.003], [0.031, 0.033, 0.002], [-0.021, -0.033, -0.008], [0.086, 0.033, -0.013], [0.035, -0.003, -0.006], [-0.032, -0.025, -0.012], [-0.067, 0.051, -0.013], [0.016, -0.034, -0.011], [0.023, -0.026, -0.012], [0.047, 0.001, -0.038], [0.0, 0.013, 0.039], [0.062, 0.011, 0.005], [0.021, -0.059, 0.004], [-0.046, 0.015, 0.017], [0.059, 0.09, 0.086], [-0.017, 0.026, -0.039]],
 "forces": [[-1.015, 0.657, -0.932], [-0.291, -2.116, 1.377], [4.638, 0.5, -5.253], [-2.757, 0.098, 3.205], [-0.273, -0.173, 2.921], [2.511, -0.427, 0.317], [-3.135, 0.72, -2.382], [2.763, -2.3, -0.041], [-2.592, -0.208, -2.026], [1.755, 0.989, 2.119], [-1.791, 0.096, -0.029], [-0.881, 0.837, 0.432], [1.586, 0.292, 1.223], [0.291, -1.149, 0.831], [0.087, 0.539, -0.108], [0.343, -0.028, 0.139], [-0.575, 0.69, 0.197], [-0.076, 0.917, -1.131], [-0.892, 0.436, 1.162], [-0.086, 0.768, 0.199], [0.297, -0.734, -1.193], [-0.336, -0.02, -0.749], [0.429, -0.385, -0.277]],
 "work": [[0.017], [0.025], [0.156], [0.038], [0.122], [0.046], [0.046], [0.149], [0.046], [0.043], [0.075], [0.018], [0.036], [0.044], [0.008], [-0.003], [0.017], [0.016], [0.022], [0.023], [0.022], [0.043], [0.003]]}

Sum of the work: 1.015 eV. Energy above the relaxed shape: 1.027 eV

## Cl[C@H](CCC1CC1)Oc1ccccc1

{"atoms": ["Cl", "C", "C", "C", "C", "C", "C", "O", "C", "C", "C", "C", "C", "C", "H", "H", "H", "H", "H", "H", "H", "H", "H", "H", "H", "H", "H", "H", "H"],
 "positions": [[-2.853, 0.388, -1.879], [-1.186, 0.476, -1.197], [-0.379, 1.332, -2.259], [1.106, 1.438, -1.852], [1.25, 2.2, -0.548], [1.269, 1.525, 0.809], [2.558, 2.147, 0.167], [-0.641, -0.75, -1.035], [-0.745, -1.375, 0.063], [0.035, -2.551, 0.284], [-0.168, -3.237, 1.542], [-1.082, -2.927, 2.467], [-1.781, -1.84, 2.157], [-1.847, -1.094, 1.047], [-1.258, 0.974, -0.315], [-0.822, 2.185, -2.412], [-0.375, 0.622, -3.329], [1.557, 0.553, -1.843], [1.702, 1.961, -2.858], [0.781, 3.135, -0.734], [1.189, 0.512, 0.832], [0.913, 2.028, 1.611], [3.421, 1.488, -0.114], [2.912, 2.948, 0.727], [0.889, -2.718, -0.428], [0.524, -4.219, 1.542], [-1.213, -3.259, 3.363], [-2.669, -1.59, 2.769], [-2.567, -0.162, 0.948]],
 "displacements": [[0.011, 0.055, -0.101], [-0.04, -0.017, 0.026], [-0.025, 0.1, 0.017], [0.002, -0.005, 0.013], [-0.017, -0.057, 0.06], [-0.014, -0.045, 0.077], [0.009, -0.006, 0.002], [-0.07, 0.005, 0.004], [0.078, 0.058, -0.065], [0.043, -0.011, -0.07], [-0.003, 0.048, 0.031], [0.05, 0.006, 0.017], [0.162, -0.008, -0.053], [-0.046, -0.019, -0.002], [-0.058, -0.066, -0.03], [0.021, -0.005, 0.037], [0.035, -0.04, -0.126], [-0.025, 0.081, -0.117], [0.08, 0.025, -0.167], [-0.027, -0.102, -0.101], [-0.001, 0.019, 0.091], [0.085, -0.045, 0.039], [0.129, 0.025, 0.091], [-0.033, -0.098, 0.101], [0.151, 0.077, -0.042], [0.052, -0.079, -0.141], [0.041, 0.253, 0.011], [0.036, -0.034, -0.156], [-0.104, 0.081, 0.081]],
 "forces": [[-0.305, -0.21, 0.25], [0.282, 0.968, -4.033], [3.053, -8.394, -0.97], [-0.931, 4.542, -2.603], [1.013, -0.345, -1.158], [2.123, 1.491, -3.326], [-0.144, -2.156, 0.385], [1.606, 1.292, -4.036], [-2.721, -3.089, 5.083], [-0.526, 1.733, 0.985], [4.533, -3.718, -3.655], [1.618, 1.306, -3.722], [-5.421, 2.64, 1.649], [2.283, 2.269, -3.534], [-0.296, 1.437, 2.622], [-2.389, 4.578, -0.867], [-0.356, 2.174, 2.95], [1.581, -3.948, 0.349], [-1.561, -0.831, 3.028], [-0.276, 0.955, 0.794], [-0.184, -2.691, 0.027], [-1.147, 1.474, 2.201], [-1.34, 0.401, -0.132], [0.304, 1.582, 0.528], [-1.135, -0.304, 0.958], [-1.629, 2.261, 0.695], [-0.425, -2.864, 4.938], [0.809, -0.218, 0.472], [1.582, -2.339, 0.125]],
 "work": [[0.02], [0.066], [0.466], [0.029], [0.034], [0.176], [-0.006], [0.061], [0.361], [0.055], [0.153], [-0.013], [0.493], [0.071], [0.078], [0.053], [0.236], [0.2], [0.326], [0.085], [0.024], [0.039], [0.087], [0.056], [0.118], [0.181], [0.344], [0.019], [0.172]]}

Sum of the work: 3.983 eV. Energy above the relaxed shape: 4.132 eV

## CN(C)[C@H](C=O)/C=C\C(N)=O

{"atoms": ["C", "N", "C", "C", "C", "O", "C", "C", "C", "N", "O", "H", "H", "H", "H", "H", "H", "H", "H", "H", "H", "H", "H"],
 "positions": [[-1.418, 1.45, 0.798], [-1.65, 0.407, -0.313], [-1.808, 1.144, -1.603], [-0.301, -0.271, -0.12], [-0.352, -1.333, -1.267], [0.684, -1.772, -1.741], [-0.089, -0.872, 1.022], [1.097, -1.056, 1.551], [2.476, -0.591, 1.261], [2.892, -0.893, -0.019], [3.293, -0.204, 2.289], [-2.483, 2.085, 0.624], [-0.56, 2.215, 0.55], [-1.605, 1.026, 1.905], [-2.707, 1.598, -1.619], [-0.96, 1.879, -1.694], [-1.598, 0.375, -2.498], [0.532, 0.417, -0.415], [-1.373, -1.779, -1.44], [-0.988, -1.267, 1.495], [1.121, -1.508, 2.587], [3.767, -0.416, -0.293], [2.165, -1.242, -0.73]],
 "displacements": [[0.149, -0.084, 0.04], [-0.119, -0.118, -0.02], [-0.105, -0.029, -0.018], [-0.027, -0.061, 0.154], [-0.015, -0.008, 0.038], [0.045, 0.014, 0.107], [-0.023, 0.022, -0.027], [0.0, 0.048, -0.123], [0.018, 0.043, -0.015], [0.107, -0.19, 0.019], [0.072, 0.005, 0.161], [0.039, 0.032, -0.091], [0.201, -0.059, -0.096], [-0.136, -0.043, 0.17], [-0.046, -0.09, -0.014], [-0.052, -0.026, 0.097], [0.103, -0.06, -0.11], [-0.056, -0.011, 0.101], [-0.028, -0.048, 0.053], [-0.012, -0.006, -0.017], [0.03, 0.08, -0.054], [0.038, 0.039, -0.014], [-0.047, -0.058, -0.016]],
 "forces": [[-5.17, 2.175, -0.435], [2.291, 1.223, 2.924], [5.595, -3.325, -0.66], [-2.1, 3.542, -10.926], [1.167, -0.9, 0.995], [-1.163, 0.209, -0.218], [-0.304, -3.166, 5.904], [1.491, -0.739, 4.246], [3.513, 0.184, 2.847], [-0.401, 1.103, 0.24], [-4.131, -1.509, -5.484], [2.811, -0.947, 0.864], [-1.276, -1.764, 0.898], [1.219, 0.887, -2.704], [-2.961, 1.297, -0.278], [-0.823, -0.26, -0.06], [-0.977, 1.702, 1.844], [-0.495, -0.235, 0.108], [0.751, 0.385, -0.277], [0.367, -0.169, 0.285], [-0.127, 0.269, -1.324], [-0.867, -0.843, -0.015], [1.59, 0.882, 1.227]],
 "work": [[0.485], [0.238], [0.24], [0.921], [-0.014], [0.036], [0.111], [0.279], [-0.014], [0.124], [0.594], [0.0], [0.119], [0.332], [-0.012], [-0.022], [0.203], [-0.021], [0.027], [0.004], [-0.045], [0.033], [0.073]]}

Sum of the work: 3.691 eV. Energy above the relaxed shape: 3.648 eV

## N[C@H]1C=C(B(O)O)C1

{"atoms": ["N", "C", "C", "C", "B", "O", "O", "C", "H", "H", "H", "H", "H", "H", "H", "H"],
 "positions": [[-0.802, -1.099, -2.4], [-1.106, -0.484, -1.062], [-0.454, -0.908, 0.165], [0.101, 0.301, 0.417], [1.018, 0.795, 1.65], [1.417, 2.084, 1.575], [1.432, 0.009, 2.7], [-0.482, 0.881, -0.805], [0.271, -1.254, -2.431], [-1.265, -2.074, -2.437], [-2.244, -0.484, -0.895], [-0.444, -1.974, 0.803], [1.91, 2.395, 2.326], [1.153, -0.899, 2.629], [-1.097, 1.659, -0.648], [0.279, 1.023, -1.523]],
 "displacements": [[-0.002, 0.023, -0.057], [0.004, 0.031, 0.002], [-0.046, 0.062, -0.043], [-0.049, 0.069, -0.049], [-0.009, 0.005, 0.029], [0.028, -0.015, -0.013], [-0.024, -0.014, 0.029], [-0.057, 0.022, -0.003], [0.069, -0.022, 0.011], [-0.058, -0.028, -0.026], [-0.05, -0.012, 0.064], [-0.052, -0.05, 0.078], [-0.019, 0.055, -0.018], [-0.002, -0.015, 0.013], [-0.006, -0.049, 0.012], [-0.037, -0.089, 0.035]],
 "forces": [[0.879, -1.573, 1.033], [-3.115, -0.827, -1.789], [1.312, -3.297, 3.217], [1.121, -1.212, 2.907], [-0.595, -0.369, -1.012], [-0.216, 0.226, -0.149], [-0.112, 0.471, -0.386], [1.763, -1.963, -0.819], [-2.361, 0.112, 0.037], [1.207, 2.009, 0.117], [1.437, 0.049, -0.676], [-0.011, 2.84, -1.875], [0.309, 0.025, 0.368], [-0.151, -0.214, -0.037], [-2.096, 2.858, 0.094], [0.628, 0.863, -1.03]],
 "work": [[0.048], [0.021], [0.202], [0.141], [0.013], [0.004], [0.008], [0.071], [0.082], [0.065], [0.058], [0.144], [0.006], [-0.002], [0.063], [0.068]]}

Sum of the work: 0.990 eV. Energy above the relaxed shape: 1.029 eV

## N/N=C\C=C/S

{"atoms": ["N", "N", "C", "C", "C", "S", "H", "H", "H", "H", "H", "H"],
 "positions": [[1.508, -0.551, 0.519], [1.695, 0.186, -0.754], [0.477, 0.4, -1.224], [-1.091, 0.01, -0.818], [-1.599, 0.299, 0.445], [-0.903, 0.943, 2.009], [2.449, -1.13, 0.541], [0.81, -1.299, 0.575], [0.381, 0.845, -2.178], [-1.624, -0.48, -1.604], [-2.604, -0.14, 0.61], [0.362, 0.913, 1.483]],
 "displacements": [[-0.021, 0.035, -0.024], [0.161, 0.089, -0.1], [0.077, 0.044, -0.024], [-0.141, 0.014, -0.061], [-0.078, 0.101, 0.0], [-0.017, -0.001, 0.126], [0.034, -0.077, -0.113], [0.061, -0.069, -0.072], [-0.096, -0.023, -0.027], [-0.024, -0.087, -0.071], [-0.043, -0.062, 0.041], [-0.053, 0.033, -0.072]],
 "forces": [[4.675, -1.347, -0.181], [-4.787, -1.31, 1.072], [-1.327, -0.745, 0.218], [4.032, 1.592, 3.192], [-0.339, -1.523, -0.846], [0.14, -0.539, -2.491], [-2.305, 1.669, 0.408], [-0.382, 0.627, -0.908], [0.642, 0.775, -0.928], [-0.452, -0.046, -0.148], [0.47, 0.78, 0.017], [-0.367, 0.067, 0.596]],
 "work": [[0.07], [0.497], [0.07], [0.37], [0.064], [0.158], [0.126], [0.001], [0.027], [-0.013], [0.034], [0.011]]}

Sum of the work: 1.416 eV. Energy above the relaxed shape: 1.548 eV